Acidities (calculated, gas phase, 298.15 K, ±0.02 eV)

NCCC(=O)OCN

{"ion_formed": "NC[CH-]C(=O)OCN", "atom": "C", "deprotonation_enthalpy_ev": 15.782}
{"ion_formed": "[NH-]CCC(=O)OCN", "atom": "N", "deprotonation_enthalpy_ev": 16.625}

NCCC(=O)OCO

{"ion_formed": "NC[CH-]C(=O)OCO", "atom": "C", "deprotonation_enthalpy_ev": 15.571}
{"ion_formed": "[NH-]CCC(=O)OCO", "atom": "N", "deprotonation_enthalpy_ev": 16.870}

NCCC(=O)OCS

{"ion_formed": "NCCC(=O)OC[S-]", "atom": "S", "deprotonation_enthalpy_ev": 14.883}
{"ion_formed": "NC[CH-]C(=O)OCS", "atom": "C", "deprotonation_enthalpy_ev": 15.703}
{"ion_formed": "[NH-]CCC(=O)OCS", "atom": "N", "deprotonation_enthalpy_ev": 16.858}

NCCOC(=O)CBr

{"ion_formed": "NCCOC(=O)[CH-]Br", "atom": "C", "deprotonation_enthalpy_ev": 15.463}
{"ion_formed": "[NH-]CCOC(=O)CBr", "atom": "N", "deprotonation_enthalpy_ev": 16.799}

NCCOC(=O)CC=O

{"ion_formed": "NCCOC(=O)[CH-]C=O", "atom": "C", "deprotonation_enthalpy_ev": 14.581}
{"ion_formed": "[NH-]CCOC(=O)CC=O", "atom": "N", "deprotonation_enthalpy_ev": 16.790}

NCCOC(=O)CCN

{"ion_formed": "NC[CH-]C(=O)OCCN", "atom": "C", "deprotonation_enthalpy_ev": 15.918}
{"ion_formed": "[NH-]CCOC(=O)CCN", "atom": "N", "deprotonation_enthalpy_ev": 16.636}
{"ion_formed": "[NH-]CCC(=O)OCCN", "atom": "N", "deprotonation_enthalpy_ev": 16.640}

NCCOC(=O)CCl

{"ion_formed": "NCCOC(=O)[CH-]Cl", "atom": "C", "deprotonation_enthalpy_ev": 15.533}
{"ion_formed": "[NH-]CCOC(=O)CCl", "atom": "N", "deprotonation_enthalpy_ev": 16.560}

NCCOC(=O)CF

{"ion_formed": "NCCOC(=O)[CH-]F", "atom": "C", "deprotonation_enthalpy_ev": 15.868}
{"ion_formed": "[NH-]CCOC(=O)CF", "atom": "N", "deprotonation_enthalpy_ev": 16.785}